**Conformers of C[C@H](CC(=O)O)S(C)(=O)=O, calculated (gas phase, atoms numbered as in the SMILES, hydrogens last, machine-learned potential, ±0.1 kcal/mol)**

{"conformer": "1", "shape": "C1-C2-C3-C4 72°; C2-C3-C4-O5 12°; C3-C4-O6-H17 -178°; C1-C2-S7-C8 -63°", "energy_above_the_lowest_kcal_per_mol": 0.00}
{"conformer": "2", "shape": "C1-C2-C3-C4 152°; C2-C3-C4-O5 -6°; C3-C4-O6-H17 178°; C1-C2-S7-C8 -174°", "energy_above_the_lowest_kcal_per_mol": 0.53}
{"conformer": "3", "shape": "C1-C2-C3-C4 72°; C2-C3-C4-O5 11°; C3-C4-O6-H17 -178°; C1-C2-S7-C8 63°", "energy_above_the_lowest_kcal_per_mol": 0.76}
{"conformer": "4", "shape": "C1-C2-C3-C4 156°; C2-C3-C4-O5 -31°; C3-C4-O6-H17 179°; C1-C2-S7-C8 -76°", "energy_above_the_lowest_kcal_per_mol": 1.06}
{"conformer": "5", "shape": "C1-C2-C3-C4 63°; C2-C3-C4-O5 -128°; C3-C4-O6-H17 179°; C1-C2-S7-C8 -63°", "energy_above_the_lowest_kcal_per_mol": 1.45}